Reaction enthalpies from bond strengths (computed, gas phase, 298.15 K, bond dissociation enthalpies in kcal/mol, machine-learned potential, ±0.5 kcal/mol)

CC(=O)CC(=O)S + bromine, BrBr → O=C(S)CC(=O)CBr + hydrogen bromide, Br
Broken: C-H in CC(=O)CC(=O)S 96.1, Br-Br in bromine, BrBr 46.0
Formed: C-Br in O=C(S)CC(=O)CBr 62.4, H-Br in hydrogen bromide, Br 87.2
ΔH = 142.1 - 149.6 = -7.5 kcal/mol